# Calculated reaction enthalpies from bond strengths (isolated molecules, 298.15 K, bond dissociation enthalpies in kcal/mol, ±0.7 kcal/mol)

CC(C)(C)C(NC(=O)c1ccccc1)C(=O)O + N (ammonia) → CC(C)(C)C(NC(N)=O)C(=O)O + c1ccccc1 (benzene); broken C-C in CC(C)(C)C(NC(=O)c1ccccc1)C(=O)O 101.9, N-H in N (ammonia) 107.2; formed C-N in CC(C)(C)C(NC(N)=O)C(=O)O 97.4, C-H in c1ccccc1 (benzene) 112.6; ΔH 209.1 - 210.0 = -0.9 kcal/mol

CC(C)(C)C(NC(=O)c1ccccc1)C(F)(F)F + N (ammonia) → NC(NC(=O)c1ccccc1)C(F)(F)F + CC(C)C (isobutane); broken C-C in CC(C)(C)C(NC(=O)c1ccccc1)C(F)(F)F 79.0, N-H in N (ammonia) 107.2; formed C-N in NC(NC(=O)c1ccccc1)C(F)(F)F 83.1, C-H in CC(C)C (isobutane) 96.8; ΔH 186.2 - 179.9 = 6.3 kcal/mol